Acidities of Cc1cscc1S, calculated (gas phase, 298.15 K, machine-learned potential, ±0.4 kcal/mol)

| ion formed | atom | deprotonation enthalpy (kcal/mol) |
| --- | --- | --- |
| Cc1cscc1[S-] | S | 338.5 |